Deprotonation enthalpies, computed (isolated molecules, 298.15 K, machine-learned potential, ±1.9 kJ/mol):

CS(=O)CC(=S)OCN

ion formed: atom; deprotonation enthalpy (kJ/mol)
- CS(=O)[CH-]C(=S)OCN: C; 1420.4

CSCOC(=S)CC#N

- CSCOC(=S)[CH-]C#N: C; 1361.9

N#CCC(=S)OCCl

- N#C[CH-]C(=S)OCCl: C; 1342.8

O=C(O)COC(=S)CS

- O=C(O)COC(=S)C[S-]: S; 1365.6
- O=C([O-])COC(=S)CS: O; 1370.2
- O=C(O)[CH-]OC(=S)CS: C; 1468.1

OCC(=S)OCBr

- [O-]CC(=S)OCBr: O; 1498.4

OCCCOC(=S)CF

- [O-]CCCOC(=S)CF: O; 1537.6

OCCOC(=S)CBr

- [O-]CCOC(=S)CBr: O; 1502.8

C#CCC(C)CC#C

- [C-]#CCC(C)CC#C: C; 1575.8

C#CCC(C)CC#N

- C#CCC(C)[CH-]C#N: C; 1548.1
- [C-]#CCC(C)CC#N: C; 1550.1